**Vibrations (calculated, isolated molecules, harmonic)**

O=C1N[C@H]([SiH3])[C@@H]1Oc1ccccc1, C9H11NO2Si:

Harmonic vibrations (cm^-1): 39, 59, 63, 82, 142, 178, 200, 239, 281, 344, 352, 418, 466, 497, 516, 544, 583, 620, 668, 703, 721, 752, 770, 793, 840, 868, 913, 929, 938, 949, 963, 972, 981, 999, 1013, 1019, 1047, 1104, 1156, 1172, 1185, 1196, 1202, 1268, 1276, 1298, 1324, 1360, 1363, 1385, 1493, 1534, 1641, 1650, 1848, 2242, 2269, 2287, 3050, 3066, 3185, 3193, 3204, 3210, 3214, 3622
Zero-point energy: 475.3 kJ/mol
Entropy at 298.15 K (vibrations below 60 cm^-1 counted as 60): 466.4 J/(mol K)
Rotational constants (GHz): 1.362, 0.439, 0.347

c1cc2c(cn1)CNCN2, C7H9N3:

Harmonic vibrations (cm^-1): 97, 165, 271, 330, 354, 416, 423, 496, 509, 571, 632, 702, 755, 772, 826, 830, 886, 930, 964, 992, 1005, 1044, 1070, 1136, 1164, 1210, 1217, 1254, 1270, 1308, 1315, 1345, 1357, 1397, 1450, 1491, 1494, 1501, 1519, 1545, 1628, 1652, 3008, 3036, 3095, 3110, 3146, 3169, 3188, 3521, 3607
Zero-point energy: 419.7 kJ/mol
Entropy at 298.15 K (vibrations below 60 cm^-1 counted as 60): 359.9 J/(mol K)
Rotational constants (GHz): 3.004, 1.172, 0.867

COC(=O)N(C)C[P@](C)c1ccccc1, C11H16NO2P:

Harmonic vibrations (cm^-1): 24, 45, 50, 63, 79, 109, 130, 170, 177, 187, 196, 231, 251, 273, 314, 345, 379, 394, 404, 409, 488, 573, 625, 627, 672, 705, 709, 729, 754, 784, 822, 842, 864, 899, 922, 932, 991, 1008, 1011, 1015, 1047, 1097, 1100, 1124, 1152, 1168, 1174, 1190, 1205, 1223, 1251, 1304, 1309, 1326, 1336, 1355, 1427, 1439, 1462, 1466, 1468, 1479, 1495, 1498, 1504, 1513, 1519, 1533, 1618, 1636, 1761, 3029, 3039, 3047, 3065, 3114, 3126, 3127, 3139, 3147, 3162, 3169, 3173, 3180, 3190, 3200, 3207
Zero-point energy: 672.9 kJ/mol
Entropy at 298.15 K (vibrations below 60 cm^-1 counted as 60): 540.3 J/(mol K)
Rotational constants (GHz): 0.937, 0.341, 0.300

N/C=C/[C@H](C=O)Oc1ccccc1, C10H11NO2:

Harmonic vibrations (cm^-1): 42, 53, 85, 87, 106, 188, 208, 238, 306, 328, 370, 388, 419, 421, 514, 529, 588, 595, 626, 694, 704, 765, 807, 836, 864, 904, 936, 980, 982, 998, 1012, 1022, 1048, 1077, 1092, 1106, 1156, 1172, 1200, 1246, 1274, 1286, 1326, 1332, 1358, 1364, 1372, 1394, 1492, 1534, 1638, 1652, 1659, 1732, 1780, 2934, 3043, 3172, 3185, 3192, 3204, 3207, 3212, 3219, 3575, 3685
Zero-point energy: 505.5 kJ/mol
Entropy at 298.15 K (vibrations below 60 cm^-1 counted as 60): 463.6 J/(mol K)
Rotational constants (GHz): 1.497, 0.446, 0.356

C#CCNC(=O)c1cccc(Br)c1, C10H8BrNO:

Harmonic vibrations (cm^-1): 23, 53, 59, 95, 136, 170, 198, 241, 288, 302, 311, 333, 390, 436, 460, 502, 567, 648, 659, 683, 688, 732, 757, 821, 880, 906, 944, 995, 1006, 1007, 1014, 1085, 1100, 1121, 1177, 1184, 1255, 1279, 1306, 1335, 1388, 1444, 1503, 1510, 1545, 1615, 1643, 1732, 2187, 3049, 3096, 3196, 3199, 3214, 3219, 3462, 3658
Zero-point energy: 405.5 kJ/mol
Entropy at 298.15 K (vibrations below 60 cm^-1 counted as 60): 477.7 J/(mol K)
Rotational constants (GHz): 0.857, 0.284, 0.215

COC(=O)c1nccnc1C=O, C7H6N2O3:

Harmonic vibrations (cm^-1): 32, 80, 99, 141, 155, 193, 200, 282, 297, 329, 372, 448, 498, 595, 642, 696, 767, 808, 828, 880, 902, 998, 1005, 1021, 1083, 1142, 1184, 1200, 1214, 1237, 1272, 1346, 1392, 1439, 1476, 1493, 1497, 1506, 1584, 1607, 1766, 1808, 2989, 3070, 3156, 3187, 3188, 3203
Zero-point energy: 336.8 kJ/mol
Entropy at 298.15 K (vibrations below 60 cm^-1 counted as 60): 429.9 J/(mol K)
Rotational constants (GHz): 1.670, 0.786, 0.604